Torsional energies (computed, isolated molecules, the rest relaxed at each angle, atoms numbered as in the SMILES, hydrogens last, from a machine-learned potential, ±0.4 kJ/mol)

**O=Cn1cccc1**

O1-C2-N3-C4 angle (degrees): torsional energy (kJ/mol)
0: 0.0
15: 2.4
30: 9.6
45: 20.8
60: 34.6
75: 48.5
90: 59.3
105: 48.6
120: 32.9
135: 19.1
150: 8.7
165: 2.2
180: 0.0
195: 2.2
210: 8.7
225: 19.1
240: 32.9
255: 48.6
270: 59.3
285: 48.5
300: 34.6
315: 20.8
330: 9.6
345: 2.4

**C=C(C)C#CCc1ccco1**

C5-C6-C7-C8 angle (degrees): torsional energy (kJ/mol)
0: 0.0
15: 0.6
30: 2.6
45: 5.4
60: 7.3
75: 6.9
90: 5.3
105: 4.0
120: 4.0
135: 5.2
150: 7.6
165: 10.5
180: 12.2
195: 10.5
210: 7.6
225: 5.2
240: 4.0
255: 4.0
270: 5.3
285: 6.9
300: 7.3
315: 5.4
330: 2.6
345: 0.6